# Isomers (computed, isolated molecules, 298.15 K)

## C9H17N (±0.8 kJ/mol)

isomer	enthalpy above the lowest of these (kJ/mol)
C=C[C@@H]1CCC[C@H](CN)C1	0
C=C[C@@H]1CCC[C@@H](CN)C1	8

## C9H15FS (±0.9 kJ/mol)

isomer	enthalpy above the lowest of these (kJ/mol)
C=C[C@@H](F)S/C=C/C(C)(C)C	0
C=C[C@@H](F)S/C=C\C(C)(C)C	10

## C8H10F3NO2 (±3 kJ/mol)

isomer	enthalpy above the lowest of these (kJ/mol)
CC(=O)[C@@H]1CCN(C(F)(F)F)C(=O)C1	0
O=C(O)[C@@]12C[C@@H](C(F)(F)F)[C@@H]1CCN2	27
CC(=O)[C@@H]1[C@@H]2C[C@@H]2N[C@@H]1OC(F)(F)F	125
C=C[C@@H](O/C=C\NC(C)=O)C(F)(F)F	133
C#CCCC(=O)N(C)COC(F)(F)F	183
CC#CC/N=C(\COC(F)(F)F)OC	274
FC(F)(F)OCOC#CN1CCCC1	341
C=C[C@@H](C[C@H](C=C)C(F)(F)F)[N+](=O)[O-]	382

## C9H11F3O2 (±1 kJ/mol)

isomer	enthalpy above the lowest of these (kJ/mol)
C=C[C@@H](O/C=C\OC(F)(F)F)C(=C)C	0
C=C[C@@H](O/C=C/OC(F)(F)F)C(=C)C	0

## C4H4ClF3 (±0.8 kJ/mol)

isomer	enthalpy above the lowest of these (kJ/mol)
FC(F)(F)C/C=C\Cl	0
FC(F)(F)C/C=C/Cl	3

## C8H12O (±0.8 kJ/mol)

isomer	enthalpy above the lowest of these (kJ/mol)
CC(=O)[C@@H]1C[C@H]1C1CC1	0
CC(=O)[C@@H]1C[C@@H]1C1CC1	5

## C16H18ClN3O4 (±1.4 kJ/mol)

isomer	enthalpy above the lowest of these (kJ/mol)
CO[C@@]1([C@@H](O)c2c(C(=O)O)ccc3nncnc23)CCC[C@H](Cl)C1	0
CO[C@@]1([C@H](O)c2c(C(=O)O)ccc3nncnc23)CCC[C@H](Cl)C1	8
CO[C@@]1([C@H](O)c2c(C(=O)O)ccc3nncnc23)CCC[C@@H](Cl)C1	13
CO[C@@]1([C@@H](O)c2c(C(=O)O)ccc3nncnc23)CCC[C@@H](Cl)C1	22

## C9H9FO (±0.9 kJ/mol)

isomer	enthalpy above the lowest of these (kJ/mol)
OC/C=C/c1ccc(F)cc1	0
OC/C=C\c1ccc(F)cc1	9